## Conformers, computed (isolated molecules, atoms numbered as in the SMILES, hydrogens last, ±0.4 kJ/mol)

### C=CCC(=O)/C=C(\O)[C@H]1CO1

conformer	shape	energy above the lowest (kJ/mol)
1	C1-C2-C3-C4 -119°; C2-C3-C4-O5 -88°; C3-C4-C6-C7 -178°; C6-C7-O8-H18 1°; C6-C7-C9-C10 -62°; hydrogen bond O8-H···O5 1.65 Å	0.00
2	C1-C2-C3-C4 129°; C2-C3-C4-O5 15°; C3-C4-C6-C7 -179°; C6-C7-O8-H18 0°; C6-C7-C9-C10 -64°; hydrogen bond O8-H···O5 1.66 Å	0.69
3	C1-C2-C3-C4 -132°; C2-C3-C4-O5 -33°; C3-C4-C6-C7 177°; C6-C7-O8-H18 1°; C6-C7-C9-C10 -65°; hydrogen bond O8-H···O5 1.64 Å	0.90
4	C1-C2-C3-C4 128°; C2-C3-C4-O5 39°; C3-C4-C6-C7 -179°; C6-C7-O8-H18 0°; C6-C7-C9-C10 -64°; hydrogen bond O8-H···O5 1.64 Å	1.10
5	C1-C2-C3-C4 11°; C2-C3-C4-O5 -105°; C3-C4-C6-C7 -180°; C6-C7-O8-H18 0°; C6-C7-C9-C10 -64°; hydrogen bond O8-H···O5 1.65 Å	3.48

### C=CCC(=O)/C=C(\O)N(C)C

conformer	shape	energy above the lowest (kJ/mol)
1	C1-C2-C3-C4 126°; C2-C3-C4-O5 62°; C3-C4-C6-C7 179°; C6-C7-O8-H18 1°; C6-C7-N9-C10 172°; hydrogen bond O8-H···O5 1.46 Å	0.00
2	C1-C2-C3-C4 126°; C2-C3-C4-O5 61°; C3-C4-C6-C7 179°; C6-C7-O8-H18 -1°; C6-C7-N9-C10 -4°; hydrogen bond O8-H···O5 1.46 Å	0.04
3	C1-C2-C3-C4 -123°; C2-C3-C4-O5 -68°; C3-C4-C6-C7 -178°; C6-C7-O8-H18 0°; C6-C7-N9-C10 -172°; hydrogen bond O8-H···O5 1.46 Å	0.04
4	C1-C2-C3-C4 -123°; C2-C3-C4-O5 -67°; C3-C4-C6-C7 -179°; C6-C7-O8-H18 1°; C6-C7-N9-C10 171°; hydrogen bond O8-H···O5 1.47 Å	0.08
5	C1-C2-C3-C4 5°; C2-C3-C4-O5 -81°; C3-C4-C6-C7 -178°; C6-C7-O8-H18 1°; C6-C7-N9-C10 4°; hydrogen bond O8-H···O5 1.46 Å	4.64